Conformers, computed (isolated molecules, atoms numbered as in the SMILES, hydrogens last, ±0.4 kJ/mol)

C#C[C@H]1C[C@@H](C=O)C(=O)O1

conformer: shape, energy above the lowest (kJ/mol)
1: C4-C5-C6-O7 -11°, 0.00
2: C4-C5-C6-O7 -15°, 0.44
3: C4-C5-C6-O7 119°, 13.42

C#C[C@H]1C[C@H](CN)C(=O)O1

1: C4-C5-C6-N7 -61°; C5-C6-N7-H18 165°, 0.00
2: C4-C5-C6-N7 172°; C5-C6-N7-H18 -179°, 3.69
3: C4-C5-C6-N7 -57°; C5-C6-N7-H18 164°, 4.59
4: C4-C5-C6-N7 -62°; C5-C6-N7-H18 60°, 6.20
5: C4-C5-C6-N7 67°; C5-C6-N7-H18 170°, 8.21

C#C[C@H]1C[C@H](CN)OC1=O

1: C4-C5-C6-N7 -57°; C5-C6-N7-H18 173°, 0.00
2: C4-C5-C6-N7 -57°; C5-C6-N7-H18 165°, 0.01
3: C4-C5-C6-N7 178°; C5-C6-N7-H18 -179°, 2.66
4: C4-C5-C6-N7 -177°; C5-C6-N7-H18 56°, 3.36
5: C4-C5-C6-N7 -60°; C5-C6-N7-H18 -54°, 4.82

C#C[C@H]1C[C@@H](CN)OC1=O

1: C4-C5-C6-N7 57°; C5-C6-N7-H18 69°, 0.00
2: C4-C5-C6-N7 -178°; C5-C6-N7-H18 178°, 1.01
3: C4-C5-C6-N7 60°; C5-C6-N7-H18 55°, 3.28
4: C4-C5-C6-N7 -64°; C5-C6-N7-H18 78°, 5.26
5: C4-C5-C6-N7 59°; C5-C6-N7-H18 63°, 5.60

C#C[C@H]1C[C@H](Cc2ccccc2)C(=O)O1

1: C4-C5-C6-C7 -49°; C5-C6-C7-C8 -82°, 0.00
2: C4-C5-C6-C7 -52°; C5-C6-C7-C8 -80°, 0.29
3: C4-C5-C6-C7 64°; C5-C6-C7-C8 -102°, 1.75
4: C4-C5-C6-C7 67°; C5-C6-C7-C8 72°, 6.57
5: C4-C5-C6-C7 155°; C5-C6-C7-C8 -93°, 9.43

C#C[C@H]1C[C@@H](Cc2ccccc2)C(=O)O1

1: C4-C5-C6-C7 49°; C5-C6-C7-C8 -97°, 0.00
2: C4-C5-C6-C7 -65°; C5-C6-C7-C8 -78°, 1.01
3: C4-C5-C6-C7 -64°; C5-C6-C7-C8 -76°, 1.53
4: C4-C5-C6-C7 53°; C5-C6-C7-C8 80°, 3.27